## Calculated vibrations (gas phase, harmonic)

### NCc1cccc(C(=O)NCC(=O)O)c1, C10H12N2O3

Harmonic vibrations (cm^-1): 27, 41, 49, 78, 107, 163, 165, 196, 237, 259, 276, 307, 327, 414, 427, 442, 467, 491, 542, 592, 610, 669, 703, 743, 756, 804, 823, 854, 871, 879, 913, 932, 947, 999, 1007, 1017, 1028, 1059, 1083, 1116, 1163, 1180, 1190, 1229, 1257, 1291, 1312, 1332, 1340, 1350, 1381, 1420, 1454, 1471, 1476, 1512, 1523, 1568, 1630, 1656, 1662, 1690, 1835, 3004, 3060, 3069, 3161, 3179, 3192, 3196, 3210, 3423, 3505, 3595, 3663
Zero-point energy: 5.926 eV
Entropy at 298.15 K (vibrations below 60 cm^-1 counted as 60): 497.7 J/(mol K)
Rotational constants (GHz): 1.442, 0.256, 0.233

### NN[C@@H]1OCSCC[C@]1(N)Br, C5H12BrN3OS

Harmonic vibrations (cm^-1): 86, 88, 120, 130, 176, 228, 251, 269, 287, 291, 330, 368, 384, 410, 472, 477, 551, 577, 605, 679, 737, 767, 824, 859, 896, 941, 970, 1007, 1020, 1029, 1102, 1121, 1140, 1192, 1215, 1236, 1267, 1284, 1299, 1324, 1329, 1354, 1376, 1394, 1409, 1460, 1474, 1501, 1515, 1642, 1668, 3035, 3037, 3072, 3073, 3088, 3126, 3131, 3460, 3476, 3537, 3591, 3640
Zero-point energy: 5.170 eV
Entropy at 298.15 K (vibrations below 60 cm^-1 counted as 60): 450.2 J/(mol K)
Rotational constants (GHz): 0.859, 0.607, 0.462

### NC[C@@H](S)CC1CC1, C6H13NS

Harmonic vibrations (cm^-1): 73, 96, 153, 165, 218, 229, 275, 292, 327, 373, 422, 582, 715, 782, 805, 840, 863, 866, 893, 919, 943, 995, 1040, 1050, 1079, 1082, 1135, 1139, 1156, 1189, 1207, 1228, 1255, 1270, 1322, 1351, 1384, 1427, 1432, 1475, 1488, 1512, 1521, 1648, 2696, 2979, 3036, 3059, 3072, 3088, 3140, 3143, 3148, 3228, 3240, 3500, 3592
Zero-point energy: 5.030 eV
Entropy at 298.15 K (vibrations below 60 cm^-1 counted as 60): 400.3 J/(mol K)
Rotational constants (GHz): 2.836, 1.008, 0.833

### C=CNC(=O)NP(C)C, C5H11N2OP

Harmonic vibrations (cm^-1): 34, 69, 102, 112, 152, 198, 214, 223, 253, 278, 315, 416, 483, 530, 565, 637, 696, 703, 725, 768, 834, 849, 849, 882, 912, 955, 973, 1018, 1090, 1245, 1287, 1315, 1321, 1334, 1370, 1440, 1463, 1464, 1474, 1481, 1554, 1707, 1771, 3028, 3029, 3115, 3117, 3137, 3137, 3161, 3228, 3266, 3567, 3595
Zero-point energy: 4.429 eV
Entropy at 298.15 K (vibrations below 60 cm^-1 counted as 60): 440.2 J/(mol K)
Rotational constants (GHz): 2.454, 0.697, 0.631